Isomers, computed (isolated molecules, 298.15 K)

C12H21N3O2S2 (±1.2 kJ/mol):

isomer: relative enthalpy (kJ/mol)
NC[C@H]1S[C@H]2OCN[C@H]3CCC[C@]32SC[C@H]1/C=N\O: 4.3
NC[C@H]1S[C@H]2OCN[C@H]3CCC[C@@]32SC[C@H]1/C=N/O: 17.4
NC[C@H]1S[C@H]2OCN[C@H]3CCC[C@]32SC[C@@H]1/C=N\O: 17.3
NC[C@H]1S[C@H]2OCN[C@H]3CCC[C@]32SC[C@@H]1/C=N/O: 0.0

C11H11FO5 (±3 kJ/mol):

O=C(O)CCOC(=O)OCc1ccc(F)cc1: 0.0
CC(=O)OCOC(=O)OCc1ccc(F)cc1: 27.3
COC(=O)COC(=O)OCc1ccc(F)cc1: 53.9